Calculated enthalpies of isomers (gas phase, 298.15 K, machine-learned potential, ±0.3 kcal/mol)

C9H14OSSi:

isomer	ΔH relative to the lowest isomer listed (kcal/mol)
C[Si](C)(C)[C@@H]1O[C@H]1c1cccs1	0.0
C[Si](C)(C)[C@@H]1O[C@@H]1c1cccs1	1.2

C12H19N7O:

isomer	ΔH relative to the lowest isomer listed (kcal/mol)
O=C(Nc1cnn[nH]1)[C@@]12CCCN[C@H]1[C@@H]1CNCN[C@@H]12	5.0
O=C(Nc1cnn[nH]1)[C@@]12CCCN[C@@H]1[C@H]1CNCN[C@H]12	0.0
O=C(Nc1cnn[nH]1)[C@@]12CCCN[C@H]1[C@@H]1CNCN[C@H]12	15.8
O=C(Nc1cnn[nH]1)[C@@]12CCCN[C@@H]1[C@@H]1CNCN[C@@H]12	5.0

C18H28OSSi:

isomer	ΔH relative to the lowest isomer listed (kcal/mol)
CC(C)(C)c1cccc2c1CS[C@@H]1CCO[C@@]21[Si](C)(C)C	7.6
CC(C)(C)c1cccc2c1CS[C@@H]1CCO[C@]21[Si](C)(C)C	0.0